Conformers (calculated, gas phase, atoms numbered as in the SMILES, hydrogens last, ±0.4 kJ/mol)

O=C(Cc1cccs1)c1ccc(Cl)cc1:

conformer: shape, relative energy (kJ/mol)
1: O1-C2-C3-C4 -106°; C2-C3-C4-C5 39°; O1-C2-C9-C10 178°, 0.00
2: O1-C2-C3-C4 -102°; C2-C3-C4-C5 40°; O1-C2-C9-C10 176°, 0.05
3: O1-C2-C3-C4 107°; C2-C3-C4-C5 129°; O1-C2-C9-C10 0°, 1.38

NC(=O)CC=C=CC=O:

1: H10-N1-C2-O3 178°; N1-C2-C4-C5 145°; C2-C4-C5-C6 -132°; C6-C7-C8-O9 -179°, 0.00
2: H10-N1-C2-O3 -180°; N1-C2-C4-C5 148°; C2-C4-C5-C6 -134°; C6-C7-C8-O9 180°, 0.19

C=CCC(=O)O/N=C/CC(C)=O:

1: C1-C2-C3-C4 -129°; C2-C3-C4-O5 -20°; C3-C4-O6-N7 176°; C4-O6-N7-C8 179°; N7-C8-C9-C10 -126°, 0.00
2: C1-C2-C3-C4 -129°; C2-C3-C4-O5 -15°; C3-C4-O6-N7 178°; C4-O6-N7-C8 179°; N7-C8-C9-C10 128°, 0.11
3: C1-C2-C3-C4 -131°; C2-C3-C4-O5 -27°; C3-C4-O6-N7 173°; C4-O6-N7-C8 170°; N7-C8-C9-C10 -129°, 0.16
4: C1-C2-C3-C4 -130°; C2-C3-C4-O5 -23°; C3-C4-O6-N7 175°; C4-O6-N7-C8 174°; N7-C8-C9-C10 129°, 0.20
5: C1-C2-C3-C4 -121°; C2-C3-C4-O5 -74°; C3-C4-O6-N7 -180°; C4-O6-N7-C8 173°; N7-C8-C9-C10 -129°, 1.32

C=C(C)C[C@H](Cl)[S@](C)=O:

1: C1-C2-C4-C5 113°; C2-C4-C5-Cl6 -72°; C4-C5-S7-C8 57°, 0.00
2: C1-C2-C4-C5 1°; C2-C4-C5-Cl6 -77°; C4-C5-S7-C8 58°, 2.36
3: C1-C2-C4-C5 -111°; C2-C4-C5-Cl6 -175°; C4-C5-S7-C8 170°, 3.67
4: C1-C2-C4-C5 125°; C2-C4-C5-Cl6 -59°; C4-C5-S7-C8 175°, 3.96
5: C1-C2-C4-C5 -4°; C2-C4-C5-Cl6 -71°; C4-C5-S7-C8 176°, 7.16

C=C(C)C[C@H](Cl)[S@@](C)=O:

1: C1-C2-C4-C5 116°; C2-C4-C5-Cl6 -67°; C4-C5-S7-C8 -171°, 0.00
2: C1-C2-C4-C5 -3°; C2-C4-C5-Cl6 -73°; C4-C5-S7-C8 -168°, 2.62
3: C1-C2-C4-C5 -86°; C2-C4-C5-Cl6 -71°; C4-C5-S7-C8 -169°, 3.91
4: C1-C2-C4-C5 88°; C2-C4-C5-Cl6 60°; C4-C5-S7-C8 -163°, 4.06
5: C1-C2-C4-C5 120°; C2-C4-C5-Cl6 -66°; C4-C5-S7-C8 70°, 9.47

N#CC[C@H](Br)c1ccccc1:

1: C2-C3-C4-Br5 -175°; C3-C4-C6-C7 -121°, 0.00
2: C2-C3-C4-Br5 -63°; C3-C4-C6-C7 -118°, 2.43